Bond lengths and angles of C[C@](COCCF)(CS(C)(=O)=O)[C@H]1CCOC1 (computed, isolated molecules, atoms numbered as in the SMILES, hydrogens last)

{"bond": "C1-C2", "length_angstrom": 1.531}
{"bond": "C2-C3", "length_angstrom": 1.527}
{"bond": "C3-O4", "length_angstrom": 1.416}
{"bond": "O4-C5", "length_angstrom": 1.406}
{"bond": "C5-C6", "length_angstrom": 1.500}
{"bond": "C6-F7", "length_angstrom": 1.388}
{"bond": "C2-C8", "length_angstrom": 1.540}
{"bond": "C8-S9", "length_angstrom": 1.783}
{"bond": "S9-C10", "length_angstrom": 1.769}
{"bond": "S9=O11", "length_angstrom": 1.435}
{"bond": "S9=O12", "length_angstrom": 1.437}
{"bond": "C2-C13", "length_angstrom": 1.554}
{"bond": "C13-C14", "length_angstrom": 1.548}
{"bond": "C14-C15", "length_angstrom": 1.539}
{"bond": "C15-O16", "length_angstrom": 1.424}
{"bond": "O16-C17", "length_angstrom": 1.414}
{"bond": "C17-C13", "length_angstrom": 1.531}

{"angle": "C1-C2-C3", "value_degrees": 108.0}
{"angle": "C1-C2-C8", "value_degrees": 110.8}
{"angle": "C1-C2-C13", "value_degrees": 108.4}
{"angle": "C3-C2-C8", "value_degrees": 110.5}
{"angle": "C3-C2-C13", "value_degrees": 112.3}
{"angle": "C8-C2-C13", "value_degrees": 106.8}
{"angle": "C2-C3-O4", "value_degrees": 109.7}
{"angle": "C3-O4-C5", "value_degrees": 111.6}
{"angle": "O4-C5-C6", "value_degrees": 108.8}
{"angle": "C5-C6-F7", "value_degrees": 110.4}
{"angle": "C2-C8-S9", "value_degrees": 116.6}
{"angle": "C8-S9-C10", "value_degrees": 101.9}
{"angle": "C8-S9-O11", "value_degrees": 109.4}
{"angle": "C8-S9-O12", "value_degrees": 109.5}